## Proton affinities of COC(=O)CNC(=O)NCC(=O)OC (calculated, gas phase, 298.15 K, ±2 kJ/mol)

{"ion_formed": "COC(=O)CNC(=[OH+])NCC(=O)OC", "atom": "O", "proton_affinity_kj_per_mol": 947}